Isomers (calculated, isolated molecules, 298.15 K)

C15H15F3S3 (±1.3 kJ/mol)

isomer,relative enthalpy (kJ/mol)
C=Cc1ccc(SC)c(/C=C/C2(C(F)(F)F)SCCS2)c1,0.0
C=Cc1ccc(SC)c(/C=C\C2(C(F)(F)F)SCCS2)c1,6.4

C8H12O3S (±0.9 kJ/mol)

isomer,relative enthalpy (kJ/mol)
CS[C@H]1C[C@H](C(=O)O)CCC1=O,0.0
CS[C@H]1C[C@@H](C(=O)O)CCC1=O,10.3

C12H18O4 (±1.1 kJ/mol)

isomer,relative enthalpy (kJ/mol)
CC(=O)O[C@H]1[C@H](C)C[C@H]2CO[C@@H]3CCO[C@]231,0.0
CC(=O)O[C@H]1[C@H](C)C[C@@H]2CO[C@@H]3CCO[C@]231,43.4
CC(=O)O[C@H]1[C@H](C)C[C@H]2CO[C@H]3CCO[C@]213,45.3

C12H20ClO2P (±1.1 kJ/mol)

isomer,relative enthalpy (kJ/mol)
C=C[C@H]1C[C@]2(P(C)C)OCCC[C@]2(Cl)CO1,0.0
C=C[C@H]1C[C@@]2(P(C)C)OCCC[C@@]2(Cl)CO1,7.0
C=C[C@H]1C[C@]2(P(C)C)OCCC[C@@]2(Cl)CO1,10.0
C=C[C@H]1C[C@@]2(P(C)C)OCCC[C@]2(Cl)CO1,11.5

C12H14O2 (±1 kJ/mol)

isomer,relative enthalpy (kJ/mol)
C=C(CO/C=C\c1ccco1)C1CC1,0.0
C=C(CO/C=C/c1ccco1)C1CC1,3.0

C7H10OS (±0.8 kJ/mol)

isomer,relative enthalpy (kJ/mol)
C#CCC/C(O)=C/SC,0.0
C#CCC/C(O)=C\SC,17.1

C10H12N2S (±2 kJ/mol)

isomer,relative enthalpy (kJ/mol)
CC(C)c1ccc2nc(S)[nH]c2c1,0.0
C[C@H]1Cc2c(C#N)nsc2[C@@H](C)C1,43.6
CSc1c[nH]c2cc(CN)ccc12,46.3
N#C[C@](N)(CS)Cc1ccccc1,59.5
C=CNC(=S)NCc1ccccc1,84.0
CN(C)c1c[nH]c2cc(S)ccc12,87.6
S=C(Nc1ccccc1)NC1CC1,121.1
CS/C=C/C=N/c1ccc(N)cc1,132.6

C4H6N2O3 (±0.8 kJ/mol)

isomer,relative enthalpy (kJ/mol)
CC(=O)[C@H]1N[C@@H]1[N+](=O)[O-],0.0
CC(=O)[C@H]1N[C@H]1[N+](=O)[O-],11.7